Calculated conformers (gas phase, atoms numbered as in the SMILES, hydrogens last, ±0.4 kJ/mol):

**S[C@H]1O[C@H]2CCCCC[C@@H]2[C@H]2CC[C@@H]21**

| conformer | shape | energy above the lowest (kJ/mol) |
| --- | --- | --- |
| 1 | H15-S1-C2-O3 -70°; S1 on C2 equatorial; C5 on C4 equatorial; C9 on C10 equatorial; C12 on C11 equatorial; C13 on C14 equatorial | 0.0 |
| 2 | H15-S1-C2-O3 -70°; S1 on C2 equatorial; C5 on C4 equatorial; C9 on C10 equatorial; C12 on C11 equatorial; C13 on C14 equatorial | 0.5 |
| 3 | H15-S1-C2-O3 -72°; S1 on C2 equatorial; C5 on C4 equatorial; C9 on C10 equatorial; C12 on C11 equatorial; C13 on C14 equatorial | 2.8 |
| 4 | H15-S1-C2-O3 -176°; S1 on C2 equatorial; C5 on C4 equatorial; C9 on C10 equatorial; C12 on C11 equatorial; C13 on C14 equatorial | 7.1 |
| 5 | H15-S1-C2-O3 -175°; S1 on C2 equatorial; C5 on C4 equatorial; C9 on C10 equatorial; C12 on C11 equatorial; C13 on C14 equatorial | 10.1 |

**S[C@H]1O[C@H]2CCCCC[C@@H]2[C@@H]2CC[C@@H]21**

| conformer | shape | energy above the lowest (kJ/mol) |
| --- | --- | --- |
| 1 | H15-S1-C2-O3 -72° | 0.0 |
| 2 | H15-S1-C2-O3 68°; S1 on C2 equatorial; C5 on C4 equatorial; C9 on C10 equatorial; C12 on C11 axial; C13 on C14 axial | 4.0 |
| 3 | H15-S1-C2-O3 -167° | 7.7 |
| 4 | H15-S1-C2-O3 -73°; S1 on C2 equatorial; C5 on C4 equatorial; C9 on C10 equatorial; C12 on C11 axial; C13 on C14 axial | 12.4 |
| 5 | H15-S1-C2-O3 -169°; S1 on C2 equatorial; C5 on C4 equatorial; C9 on C10 equatorial; C12 on C11 axial; C13 on C14 axial | 12.8 |

**C1C[C@H]2[C@H]3CSCC[C@]23C1**

| conformer | shape | energy above the lowest (kJ/mol) |
| --- | --- | --- |
| 1 | C3 on C4 equatorial; C10 on C9 axial; C3 on C9 equatorial | 0.0 |
| 2 | differs in other angles | 7.5 |

**C1C[C@H]2[C@@H]3CSCC[C@]23C1**

| conformer | shape | energy above the lowest (kJ/mol) |
| --- | --- | --- |
| 1 | differs in other angles | 0.0 |
| 2 | differs in other angles | 5.6 |
| 3 | differs in other angles | 15.9 |
| 4 | differs in other angles | 20.0 |

**C=CC[C@H]1NC(=O)NC1=O**

| conformer | shape | energy above the lowest (kJ/mol) |
| --- | --- | --- |
| 1 | C1-C2-C3-C4 -111°; C2-C3-C4-N5 65° | 0.0 |
| 2 | C1-C2-C3-C4 5°; C2-C3-C4-N5 68° | 3.5 |
| 3 | C1-C2-C3-C4 -109°; C2-C3-C4-N5 -54° | 3.9 |
| 4 | C1-C2-C3-C4 115°; C2-C3-C4-N5 65° | 4.8 |
| 5 | C1-C2-C3-C4 -120°; C2-C3-C4-N5 174° | 7.3 |

**C#C/C=C/S[C@H](C=C)[C@H]1CO1**

| conformer | shape | energy above the lowest (kJ/mol) |
| --- | --- | --- |
| 1 | C3-C4-S5-C6 -175°; C4-S5-C6-C7 56°; S5-C6-C7-C8 -115°; S5-C6-C9-C10 -19° | 0.0 |
| 2 | C3-C4-S5-C6 152°; C4-S5-C6-C7 59°; S5-C6-C7-C8 -123°; S5-C6-C9-C10 -146° | 1.8 |
| 3 | C3-C4-S5-C6 -179°; C4-S5-C6-C7 -178°; S5-C6-C7-C8 116°; S5-C6-C9-C10 -153° | 2.0 |
| 4 | C3-C4-S5-C6 -177°; C4-S5-C6-C7 -166°; S5-C6-C7-C8 -123°; S5-C6-C9-C10 -151° | 2.3 |
| 5 | C3-C4-S5-C6 161°; C4-S5-C6-C7 -73°; S5-C6-C7-C8 0°; S5-C6-C9-C10 93° | 3.9 |